Computed bond lengths and angles (isolated molecules, atoms numbered as in the SMILES, hydrogens last)

**CC(=O)c1ncccc1/N=C\c1ccnnn1**

bond: length (Å)
C1-C2: 1.499
C2=O3: 1.216
C2-C4: 1.498
C4:N5: 1.337
N5:C6: 1.330
C6:C7: 1.391
C7:C8: 1.384
C8:C9: 1.396
C9-N10: 1.403
N10=C11: 1.269
C11-C12: 1.483
C12:C13: 1.384
C13:C14: 1.380
C14:N15: 1.337
N15:N16: 1.322
N16:N17: 1.321
C9:C4: 1.404
N17:C12: 1.340

angle: value (degrees)
C1-C2-O3: 122.8
C1-C2-C4: 117.5
O3-C2-C4: 119.6
C2-C4-N5: 116.0
C2-C4-C9: 121.0
N5-C4-C9: 122.9
C4-N5-C6: 118.6
N5-C6-C7: 122.7
C6-C7-C8: 118.9
C7-C8-C9: 119.2
C8-C9-N10: 119.1
C8-C9-C4: 117.6
N10-C9-C4: 122.8
C9-N10-C11: 122.6

**CC(=O)c1cccc(NCCc2ccccc2)c1**

bond: length (Å)
C1-C2: 1.508
C2=O3: 1.215
C2-C4: 1.495
C4:C5: 1.392
C5:C6: 1.393
C6:C7: 1.384
C7:C8: 1.405
C8-N9: 1.388
N9-C10: 1.450
C10-C11: 1.536
C11-C12: 1.502
C12:C13: 1.395
C13:C14: 1.392
C14:C15: 1.390
C15:C16: 1.391
C16:C17: 1.390
C8:C18: 1.394
C18:C4: 1.396
C17:C12: 1.396

angle: value (degrees)
C1-C2-O3: 120.7
C1-C2-C4: 118.5
O3-C2-C4: 120.7
C2-C4-C5: 121.9
C2-C4-C18: 117.6
C5-C4-C18: 120.5
C4-C5-C6: 119.0
C5-C6-C7: 120.6
C6-C7-C8: 120.9
C7-C8-N9: 119.2
C7-C8-C18: 118.3
N9-C8-C18: 122.5
C8-N9-C10: 120.7
N9-C10-C11: 114.4